Bonds broken and formed (computed, gas phase, 298.15 K, bond dissociation enthalpies in kcal/mol, ±0.6 kcal/mol)

CC(=O)NCNC(=O)c1cccc(C)c1 + hydrogen fluoride (F) → Cc1cccc(F)c1 + CC(=O)NCNC=O: ΔH 17.3 kcal/mol
  broken: C-C in CC(=O)NCNC(=O)c1cccc(C)c1 102.5, F-H in hydrogen fluoride (F) 136.3
  formed: C-F in Cc1cccc(F)c1 126.6, C-H in CC(=O)NCNC=O 94.9